Calculated reaction energies (gas phase, 298.15 K, machine-learned potential, ±4 kJ/mol):

reaction	ΔH (kJ/mol)	ΔG (kJ/mol)
CC(C)ON=CC1(C(N)=O)CCC(F)CO1 + C (methane) -> CC(C)ON=CC1(C)CCC(F)CO1 + NC=O (formamide)	32	22